## Bond dissociation enthalpy by substituent, computed (isolated molecules, 298.15 K, ±2 kJ/mol)

substituent: molecule | product | bond dissociation enthalpy (kJ/mol)
cyclopropyl: CCCNC(=O)NCC1CC1 | CCC[N]C(=O)NCC1CC1 + [H] | 423
tert-butyl: CCCNC(=O)NCC(C)(C)C | CCC[N]C(=O)NCC(C)(C)C + [H] | 423
ethyl: CCCNC(=O)NCCC | CCC[N]C(=O)NCCC + [H] | 423
isopropyl: CCCNC(=O)NCC(C)C | CCC[N]C(=O)NCC(C)C + [H] | 424
H: CCCNC(=O)NC | CCC[N]C(=O)NC + [H] | 425
hydroxymethyl: CCCNC(=O)NCCO | CCC[N]C(=O)NCCO + [H] | 425
phenyl: CCCNC(=O)NCc1ccccc1 | CCC[N]C(=O)NCc1ccccc1 + [H] | 425
methyl: CCCNC(=O)NCC | CCC[N]C(=O)NCC + [H] | 425
amino: CCCNC(=O)NCN | CCC[N]C(=O)NCN + [H] | 426
acetyl: CCCNC(=O)NCC(C)=O | CCC[N]C(=O)NCC(C)=O + [H] | 426
vinyl: C=CCNC(=O)NCCC | C=CCNC(=O)[N]CCC + [H] | 427
methylthio: CCCNC(=O)NCSC | CCC[N]C(=O)NCSC + [H] | 427
ethynyl: C#CCNC(=O)NCCC | C#CCNC(=O)[N]CCC + [H] | 427
benzyl: CCCNC(=O)NCCc1ccccc1 | CCC[N]C(=O)NCCc1ccccc1 + [H] | 428
aminomethyl: CCCNC(=O)NCCN | CCC[N]C(=O)NCCN + [H] | 428
carbamoyl: CCCNC(=O)NCC(N)=O | CCC[N]C(=O)NCC(N)=O + [H] | 428
carboxy: CCCNC(=O)NCC(=O)O | CCC[N]C(=O)NCC(=O)O + [H] | 429
methoxycarbonyl: CCCNC(=O)NCC(=O)OC | CCC[N]C(=O)NCC(=O)OC + [H] | 429
formyl: CCCNC(=O)NCC=O | CCC[N]C(=O)NCC=O + [H] | 430
trifluoromethyl: CCCNC(=O)NCC(F)(F)F | CCC[N]C(=O)NCC(F)(F)F + [H] | 430
mercapto: CCCNC(=O)NCS | CCC[N]C(=O)NCS + [H] | 431
methoxy: CCCNC(=O)NCOC | CCC[N]C(=O)NCOC + [H] | 431
hydroxy: CCCNC(=O)NCO | CCC[N]C(=O)NCO + [H] | 432
acetoxy: CCCNC(=O)NCOC(C)=O | CCC[N]C(=O)NCOC(C)=O + [H] | 432
cyano: CCCNC(=O)NCC#N | CCC[N]C(=O)NCC#N + [H] | 432
methylsulfonyl: CCCNC(=O)NCS(C)(=O)=O | CCC[N]C(=O)NCS(C)(=O)=O + [H] | 432
bromo: CCCNC(=O)NCBr | CCC[N]C(=O)NCBr + [H] | 433
chloro: CCCNC(=O)NCCl | CCC[N]C(=O)NCCl + [H] | 433
acetamido: CCCNC(=O)NCNC(C)=O | CCC[N]C(=O)NCNC(C)=O + [H] | 433
nitro: CCCNC(=O)NC[N+](=O)[O-] | CCC[N]C(=O)NC[N+](=O)[O-] + [H] | 435
dimethylamino: CCCNC(=O)NCN(C)C | CCC[N]C(=O)NCN(C)C + [H] | 436
fluoro: CCCNC(=O)NCF | CCC[N]C(=O)NCF + [H] | 436

amino: NC1CCCCC1=O | N[C]1CCCCC1=O + [H] | 313
hydroxy: O=C1CCCCC1O | O=C1CCCC[C]1O + [H] | 328
vinyl: C=CC1CCCCC1=O | C=C[C]1CCCCC1=O + [H] | 330
dimethylamino: CN(C)C1CCCCC1=O | CN(C)[C]1CCCCC1=O + [H] | 333
mercapto: O=C1CCCCC1S | O=C1CCCC[C]1S + [H] | 333
acetamido: CC(=O)NC1CCCCC1=O | CC(=O)N[C]1CCCCC1=O + [H] | 341
methoxy: COC1CCCCC1=O | CO[C]1CCCCC1=O + [H] | 346
ethynyl: C#CC1CCCCC1=O | C#C[C]1CCCCC1=O + [H] | 348
methylthio: CSC1CCCCC1=O | CS[C]1CCCCC1=O + [H] | 350
formyl: O=CC1CCCCC1=O | O=C[C]1CCCCC1=O + [H] | 355
cyclopropyl: O=C1CCCCC1C1CC1 | O=C1CCCC[C]1C1CC1 + [H] | 358
carboxy: O=C(O)C1CCCCC1=O | O=C(O)[C]1CCCCC1=O + [H] | 360
carbamoyl: NC(=O)C1CCCCC1=O | NC(=O)[C]1CCCCC1=O + [H] | 361
phenyl: O=C1CCCCC1c1ccccc1 | O=C1CCCC[C]1c1ccccc1 + [H] | 362
cyano: N#CC1CCCCC1=O | N#C[C]1CCCCC1=O + [H] | 364
benzyl: O=C1CCCCC1Cc1ccccc1 | O=C1CCCC[C]1Cc1ccccc1 + [H] | 366
acetyl: CC(=O)C1CCCCC1=O | CC(=O)[C]1CCCCC1=O + [H] | 367
methyl: CC1CCCCC1=O | C[C]1CCCCC1=O + [H] | 368
ethyl: CCC1CCCCC1=O | CC[C]1CCCCC1=O + [H] | 368
chloro: O=C1CCCCC1Cl | O=C1CCCC[C]1Cl + [H] | 368
isopropyl: CC(C)C1CCCCC1=O | CC(C)[C]1CCCCC1=O + [H] | 369
fluoro: O=C1CCCCC1F | O=C1CCCC[C]1F + [H] | 370
tert-butyl: CC(C)(C)C1CCCCC1=O | CC(C)(C)[C]1CCCCC1=O + [H] | 373
bromo: O=C1CCCCC1Br | O=C1CCCC[C]1Br + [H] | 374
aminomethyl: NCC1CCCCC1=O | NC[C]1CCCCC1=O + [H] | 376
acetoxy: CC(=O)OC1CCCCC1=O | CC(=O)O[C]1CCCCC1=O + [H] | 377
hydroxymethyl: O=C1CCCCC1CO | O=C1CCCC[C]1CO + [H] | 378
H: cyclohexanone (O=C1CCCCC1) | O=C1[CH]CCCC1 + [H] | 383
methoxycarbonyl: COC(=O)C1CCCCC1=O | COC(=O)[C]1CCCCC1=O + [H] | 385
trifluoromethyl: O=C1CCCCC1C(F)(F)F | O=C1CCCC[C]1C(F)(F)F + [H] | 393
nitro: O=C1CCCCC1[N+](=O)[O-] | O=C1CCCC[C]1[N+](=O)[O-] + [H] | 393
methylsulfonyl: CS(=O)(=O)C1CCCCC1=O | CS(=O)(=O)[C]1CCCCC1=O + [H] | 394